Distorted molecules, computed positions (Å), displacements from the relaxed shape (Å), forces (kJ/mol/Å, ±0.9) and work on the way back, half of force times distance (kJ/mol). Atoms in the order of the SMILES, hydrogens last

# O=C(Cc1ccc([N+](=O)[O-])cc1)CC1CCC1

atom,x (Å),y (Å),z (Å),dx (Å),dy (Å),dz (Å),Fx (kJ/mol/Å),Fy (kJ/mol/Å),Fz (kJ/mol/Å),work (kJ/mol)
O1,1.872,1.023,1.838,0.000,0.000,0.000,2.1,-0.3,2.3,0.0
C2,1.262,1.401,0.863,0.000,0.000,0.000,-4.0,0.8,-2.5,0.0
C3,1.924,1.444,-0.507,0.000,0.000,0.000,0.1,1.2,-2.7,0.0
C4,1.518,0.217,-1.285,0.000,0.000,0.000,0.4,-0.1,2.2,0.0
C5,0.736,0.316,-2.434,0.000,0.000,0.000,-1.1,4.9,-2.0,0.0
C6,0.336,-0.820,-3.125,0.000,0.000,0.000,-1.6,-1.1,-2.2,0.0
C7,0.728,-2.057,-2.640,0.000,0.000,0.000,-0.7,0.2,-1.5,0.0
N8,0.307,-3.264,-3.360,0.000,0.000,0.000,-1.8,-2.1,-2.6,0.0
O9,-0.355,-3.116,-4.378,0.000,0.000,0.000,1.4,0.6,2.9,0.0
O10,0.643,-4.345,-2.899,0.000,0.000,0.000,0.4,1.5,0.1,0.0
C11,1.503,-2.193,-1.498,0.000,0.000,0.000,-0.5,-0.1,-0.8,0.0
C12,1.895,-1.047,-0.824,0.000,0.000,0.000,1.0,-0.6,1.7,0.0
C13,-0.195,1.799,0.916,0.000,0.000,0.000,3.6,0.5,-0.1,0.0
C14,-0.898,1.314,2.160,0.000,0.000,0.000,-0.9,0.0,-5.7,0.0
C15,-1.088,-0.208,2.343,0.000,0.000,0.000,2.4,6.6,4.6,0.0
C16,-2.484,0.087,2.935,0.000,0.000,0.000,442.4,362.2,149.2,0.0
C17,-2.434,1.468,2.244,0.000,0.000,0.000,8.2,0.1,0.8,0.0
H18,1.615,2.341,-1.045,0.000,0.000,0.000,0.7,-1.3,1.2,0.0
H19,3.002,1.465,-0.357,0.000,0.000,0.000,-0.7,0.1,0.2,0.0
H20,0.438,1.291,-2.797,0.000,0.000,0.000,1.0,-2.5,1.1,0.0
H21,-0.267,-0.761,-4.017,0.000,0.000,0.000,1.6,-0.7,2.0,0.0
H22,1.783,-3.177,-1.156,0.000,0.000,0.000,0.3,-0.3,0.3,0.0
H23,2.492,-1.129,0.075,0.000,0.000,0.000,-0.2,0.4,-0.1,0.0
H24,-0.689,1.413,0.019,0.000,0.000,0.000,-0.2,0.0,0.4,0.0
H25,-0.232,2.892,0.835,0.000,0.000,0.000,-0.1,-0.2,0.1,0.0
H26,-0.424,1.731,3.047,0.000,0.000,0.000,0.4,0.4,1.6,0.0
H27,-0.364,-0.736,2.957,0.000,0.000,0.000,0.8,0.2,-1.3,0.0
H28,-1.168,-0.706,1.374,0.000,0.000,0.000,-1.2,-0.3,0.1,0.0
H29,-3.203,-0.502,2.705,0.098,0.080,0.032,-461.8,-378.5,-154.4,40.2
H30,-2.440,0.186,4.018,0.000,0.000,0.000,8.7,6.8,2.9,0.0
H31,-2.880,1.422,1.249,0.000,0.000,0.000,-0.5,-0.6,1.6,0.0
H32,-2.834,2.327,2.776,0.000,0.000,0.000,-0.5,2.5,0.6,0.0

Sum of the work: 40.2 kJ/mol. Energy above the relaxed shape: 35.2 kJ/mol

# CN(C)[C@@H](C=O)/C=C/OC(F)(F)F

atom,x (Å),y (Å),z (Å),dx (Å),dy (Å),dz (Å),Fx (kJ/mol/Å),Fy (kJ/mol/Å),Fz (kJ/mol/Å),work (kJ/mol)
C1,-0.623,-1.975,0.639,-0.014,0.020,-0.103,47.8,101.5,431.3,21.5
N2,-0.647,-1.397,-0.626,0.051,0.158,0.017,-208.1,-743.6,-373.9,67.2
C3,-0.150,-2.547,-1.530,0.030,0.048,-0.011,245.6,291.4,97.6,-10.1
C4,0.036,-0.288,-0.941,0.012,0.022,-0.081,219.2,177.8,599.4,21.0
C5,-0.289,0.195,-2.195,-0.083,0.051,0.100,155.3,87.2,-958.4,52.1
O6,0.582,0.546,-3.079,-0.085,-0.001,-0.060,-223.8,-44.6,329.6,0.4
C7,-0.563,0.650,0.041,-0.069,-0.131,0.014,501.6,524.8,252.8,49.9
C8,0.381,1.506,0.733,0.061,-0.051,0.004,-787.3,-54.3,-114.9,22.9
O9,-0.235,2.606,1.466,-0.029,0.017,-0.022,109.4,-183.5,-14.5,3.0
C10,0.640,3.296,2.260,-0.039,0.041,0.004,41.8,-441.2,-10.1,9.9
F11,1.572,3.772,1.568,-0.062,-0.067,0.037,256.3,278.8,-284.1,22.5
F12,1.388,2.535,3.136,0.098,0.084,0.008,-136.8,-65.1,39.7,9.3
F13,-0.010,4.138,2.901,-0.033,-0.043,-0.018,-174.9,264.2,188.7,4.5
H14,-1.150,-2.934,0.859,0.018,-0.013,0.005,33.2,74.0,-112.1,0.5
H15,-1.007,-1.276,1.428,0.032,-0.028,0.023,-13.9,-35.3,-73.5,0.6
H16,0.416,-2.057,1.011,-0.015,0.119,-0.042,13.0,-55.5,-18.1,3.0
H17,0.946,-2.772,-1.229,0.065,0.038,0.097,-147.9,32.2,-74.4,7.8
H18,-0.692,-3.395,-1.482,0.059,0.114,-0.113,-192.8,-269.2,113.9,27.5
H19,-0.278,-2.316,-2.560,0.003,-0.016,0.003,56.5,81.1,-86.0,0.7
H20,1.147,-0.283,-0.581,0.036,0.138,0.142,-104.5,-22.3,-154.4,14.4
H21,-1.293,-0.014,-2.763,-0.032,-0.115,-0.142,92.7,53.8,210.1,19.5
H22,-1.559,0.984,0.043,0.004,0.036,-0.014,-118.0,-6.2,-7.0,0.3
H23,1.370,1.424,0.860,-0.025,-0.027,0.110,335.6,-46.0,18.2,2.6

Sum of the work: 350.8 kJ/mol. Energy above the relaxed shape: 348.6 kJ/mol